Conformers (calculated, gas phase, atoms numbered as in the SMILES, hydrogens last, machine-learned potential, ±0.4 kJ/mol)

CS(=O)(=O)[C@@H]1[C@@H]2CC[C@H](CO)[C@@H]21:

conformer: shape, relative energy (kJ/mol)
- 1: C1-S2-C5-C6 169°; C8-C9-C10-O11 -71°; C9-C10-O11-H25 48°; hydrogen bond O11-H···O4 1.99 Å, 0.0
- 2: C1-S2-C5-C6 -105°; C8-C9-C10-O11 -45°; C9-C10-O11-H25 -68°; hydrogen bond O11-H···O4 1.95 Å, 7.7
- 3: C1-S2-C5-C6 158°; C8-C9-C10-O11 -172°; C9-C10-O11-H25 -166°, 8.7
- 4: C1-S2-C5-C6 -114°; C8-C9-C10-O11 177°; C9-C10-O11-H25 166°, 9.4
- 5: C1-S2-C5-C6 -130°; C8-C9-C10-O11 64°; C9-C10-O11-H25 -77°, 12.7

CS(=O)(=O)[C@@H]1[C@@H]2CCCN[C@H]2[C@@H]1NO:

- 1: C1-S2-C5-C6 -175°; C11-C12-N13-O14 -171°; C12-N13-O14-H30 -124°; C5 on C6 equatorial; C12 on C11 equatorial; hydrogen bond N13-H···O3 2.22 Å, 0.0
- 2: C1-S2-C5-C6 -179°; C11-C12-N13-O14 69°; C12-N13-O14-H30 124°; C5 on C6 equatorial; C12 on C11 equatorial; hydrogen bond N13-H···O3 2.29 Å, 7.0
- 3: C1-S2-C5-C6 -79°; C11-C12-N13-O14 -175°; C12-N13-O14-H30 101°; C5 on C6 equatorial; C12 on C11 equatorial; hydrogen bond O14-H···O3 2.05 Å, 8.8
- 4: C1-S2-C5-C6 180°; C11-C12-N13-O14 -8°; C12-N13-O14-H30 -82°; C5 on C6 equatorial; C12 on C11 equatorial; hydrogen bond O14-H···O3 1.97 Å, 9.5
- 5: C1-S2-C5-C6 54°; C11-C12-N13-O14 -179°; C12-N13-O14-H30 94°; C5 on C6 equatorial; C12 on C11 equatorial; hydrogen bond O14-H···O4 2.03 Å, 12.6

CS(=O)(=O)[C@@H]1[C@H]2CCCN[C@@H]2[C@@H]1NO:

- 1: C1-S2-C5-C6 163°; C11-C12-N13-O14 -31°; C12-N13-O14-H30 -97°; C5 on C6 equatorial; C12 on C11 equatorial; hydrogen bond O14-H···O4 1.92 Å, 0.0
- 2: C1-S2-C5-C6 175°; C11-C12-N13-O14 -173°; C12-N13-O14-H30 107°; C5 on C6 equatorial; C12 on C11 equatorial; hydrogen bond O14-H···O4 2.02 Å, 2.6
- 3: C1-S2-C5-C6 24°; C11-C12-N13-O14 72°; C12-N13-O14-H30 -96°; C5 on C6 equatorial; C12 on C11 equatorial, 5.3
- 4: C1-S2-C5-C6 -59°; C11-C12-N13-O14 -175°; C12-N13-O14-H30 105°; C5 on C6 equatorial; C12 on C11 equatorial; hydrogen bond O14-H···O3 2.03 Å, 9.5
- 5: C1-S2-C5-C6 17°; C11-C12-N13-O14 -51°; C12-N13-O14-H30 81°; C5 on C6 equatorial; C12 on C11 equatorial, 11.9

CS(=O)(=O)[C@@H]1[C@@H]2CCS[C@@H]21:

- 1: C1-S2-C5-C6 132°, 0.0
- 2: C1-S2-C5-C6 -97°, 11.6
- 3: C1-S2-C5-C6 -150°, 13.4